# Proton affinities, computed (isolated molecules, 298.15 K, from a machine-learned potential, ±0.02 eV)

## CC(=O)NC1CC([N+](=O)[O-])OC1=O

ion formed,atom,proton affinity (eV)
CC(=[OH+])NC1CC([N+](=O)[O-])OC1=O,O,8.983
CC(=O)NC1CC([N+](=O)[O-])[OH+]C1=O,O,7.669

## NCNC(=O)NCc1ccccc1

ion formed,atom,proton affinity (eV)
NCNC(=[OH+])NCc1ccccc1,O,9.982
[NH3+]CNC(=O)NCc1ccccc1,N,9.920